Bonds broken and formed, calculated (gas phase, 298.15 K, bond dissociation enthalpies in kcal/mol, machine-learned potential, ±0.5 kcal/mol)

NNC1CSCN1 + ammonia, N -> hydrazine, NN + NC1CSCN1; broken N-N in NNC1CSCN1 66.6, N-H in ammonia, N 107.2; formed N-N in hydrazine, NN 65.4, N-H in NC1CSCN1 102.6; ΔH 173.8 - 168.0 = 5.8 kcal/mol

CN(CCl)N=O + hydrogen peroxide, OO -> water, O + CN(N=O)C(O)Cl; broken H-C in CN(CCl)N=O 91.6, O-O in hydrogen peroxide, OO 50.1; formed H-O in water, O 118.6, C-O in CN(N=O)C(O)Cl 90.7; ΔH 141.7 - 209.3 = -67.6 kcal/mol